Reaction enthalpies from bond strengths (calculated, isolated molecules, 298.15 K, bond dissociation enthalpies in kJ/mol, from a machine-learned potential, ±2 kJ/mol)

CSCOC(=O)NCO + S (hydrogen sulfide) -> CS (methanethiol) + O=C(NCO)OCS
Broken: C-S in CSCOC(=O)NCO 308.6, S-H in S (hydrogen sulfide) 380.5
Formed: C-S in CS (methanethiol) 311.1, S-H in O=C(NCO)OCS 367.9
ΔH = 689.1 - 679.0 = 10.1 kJ/mol

CSCOC(=O)NCc1ccccc1 + S (hydrogen sulfide) -> O=C(NCc1ccccc1)OCS + CS (methanethiol)
Broken: C-S in CSCOC(=O)NCc1ccccc1 302.1, S-H in S (hydrogen sulfide) 380.5
Formed: C-S in O=C(NCc1ccccc1)OCS 312.9, S-H in CS (methanethiol) 360.3
ΔH = 682.6 - 673.2 = 9.4 kJ/mol

N#CCNC(=O)OCCO + ClCl (chlorine) -> Cl (hydrogen chloride) + N#CCNC(=O)OC(Cl)CO
Broken: H-C in N#CCNC(=O)OCCO 417.8, Cl-Cl in ClCl (chlorine) 242.0
Formed: H-Cl in Cl (hydrogen chloride) 431.1, C-Cl in N#CCNC(=O)OC(Cl)CO 347.2
ΔH = 659.8 - 778.3 = -118.5 kJ/mol